Heats of reaction, calculated (gas phase, 298.15 K, ±0.4 to 1 kcal/mol):

reaction: type, reaction enthalpy (kcal/mol), Gibbs energy of reaction (kcal/mol)
CC(C)CN(C)C(=O)CS + C (methane) = CC(=O)N(C)CC(C)C + CS (methanethiol): exchange of groups with methane, 1.8, -0.4
CC(C)CN(C)C(=O)CS + ClCl (chlorine) = CC(C)CN(C)C(=O)C(S)Cl + Cl (hydrogen chloride): chlorination of a saturated carbon, -27.0, -25.9
C=Cc1cccc(C(=O)NCF)c1 + O[N+](=O)[O-] (nitric acid) = C=Cc1ccc([N+](=O)[O-])c(C(=O)NCF)c1 + O (water): nitration of the aromatic ring with nitric acid, -26.7, -25.3
C=Cc1cccc(C(=O)NCF)c1 + C (methane) = C=Cc1cccc(C)c1 + O=CNCF: exchange of groups with methane, 6.9, 3.4
N#CCC(O)C(O)CCc1ccccc1 = N#CC=CC(O)CCc1ccccc1 + O (water): loss of water, 11.5, -0.6
N#CCC(O)C(O)CCc1ccccc1 = N#CCC(=O)C(O)CCc1ccccc1 + [H][H] (hydrogen): loss of hydrogen from the alcohol, 17.4, 8.2
C=CCNC=CC(=O)OC + Cl (hydrogen chloride) = COC(=O)C=CNCCCCl: addition of hydrogen chloride to the C=C bond, -13.7, -3.3
C=CCNC=CC(=O)OC + C (methane) = C=CCNC=CC + COC=O (methyl formate): exchange of groups with methane, 18.9, 16.0
O=C1CCCC1[N+](=O)[O-] + ClCl (chlorine) = O=C1CCC(Cl)C1[N+](=O)[O-] + Cl (hydrogen chloride): chlorination of a saturated carbon, -28.1, -27.4
O=C1CCCC1[N+](=O)[O-] + CO (methanol) = COC1(O)CCCC1[N+](=O)[O-]: addition of methanol to the carbonyl group, -12.1, 1.2
O=C=NCO = O=C=NC=O + [H][H] (hydrogen): loss of hydrogen from the alcohol, 10.7, 2.5
O=C=NCO + ClCl (chlorine) = O=C=NC(O)Cl + Cl (hydrogen chloride): chlorination of a saturated carbon, -32.1, -31.4
N#Cc1cc(F)on1 + ClCl (chlorine) = N#Cc1noc(F)c1Cl + Cl (hydrogen chloride): chlorination of the aromatic ring, -21.1, -20.8
N#Cc1cc(F)on1 + C (methane) = C#N (hydrogen cyanide) + Cc1cc(F)on1: exchange of groups with methane, -0.6, -1.2
OCC=Cc1cccc(Cc2ccccc2)c1 + C=CC=C (1,3-butadiene) = OCC1CC=CCC1c1cccc(Cc2ccccc2)c1: Diels-Alder reaction with 1,3-butadiene, -37.2, -21.7
OCC=Cc1cccc(Cc2ccccc2)c1 + Br (hydrogen bromide) = OCCC(Br)c1cccc(Cc2ccccc2)c1: addition of hydrogen bromide to the C=C bond, -17.1, -5.0